**Computed interaction energies (gas phase, molecules kept rigid in the shapes that they have in contact, zero with the same shapes far apart, machine-learned potential, ±0.4 kJ/mol)**

C#C[S@@](C)=O and c1cc[nH]c1 (pyrrole), O···H

distance (Å): energy (kJ/mol)
- 1.56: -17
- 1.76: -34
- 1.96: -38
- 2.16: -36
- 2.36: -32
- 2.66: -25
- 2.96: -19
- 3.46: -12
- 3.96: -8
- 4.96: -4
- 5.96: -2
- 7.96: -1

FC(F)F (fluoroform) and Oc1ccccn1 (2-hydroxypyridine), C···N

- 2.88: -6
- 3.08: -19
- 3.28: -22
- 3.48: -20
- 3.68: -18
- 3.98: -13
- 4.28: -9
- 4.78: -5
- 5.28: -3
- 6.28: -1
- 7.28: 0
- 9.28: 0